# Conformers, computed (gas phase, atoms numbered as in the SMILES, hydrogens last, ±0.1 kcal/mol)

## CN(C)c1ccc(CF)[nH]1

conformer,shape,ΔE (kcal/mol)
1,C1-N2-C4-C5 -115°; C6-C7-C8-F9 111°,0.00
2,C1-N2-C4-C5 114°; C6-C7-C8-F9 -20°,3.55

## C1CCO[C@@H]2[C@@H](CC1)C[C@@H]1CCC[C@H]12

conformer,shape,ΔE (kcal/mol)
1,differs in other angles,0.00
2,differs in other angles,0.06
3,differs in other angles,5.50

## C1CCO[C@@H]2[C@H](CC1)C[C@@H]1CCC[C@@H]12

conformer,shape,ΔE (kcal/mol)
1,differs in other angles,0.00
2,differs in other angles,0.62
3,differs in other angles,1.31
4,differs in other angles,1.76
5,differs in other angles,5.93